**Bond strengths of c1nc2c([nH]1)CCC2 (calculated, gas phase, 298.15 K, from a machine-learned potential, ±1.9 kJ/mol)**

| bond | radicals formed | bond dissociation enthalpy (kJ/mol) |
| --- | --- | --- |
| C-H | [CH]1CCc2nc[nH]c21 + [H] | 357 |
| C-H | [CH]1CCc2[nH]cnc21 + [H] | 372 |
| N-H | C1=NC2=C(CCC2)[N]1 + [H] | 373 |
| C-H | [CH]1Cc2nc[nH]c2C1 + [H] | 406 |
| C-H | [c]1nc2c([nH]1)CCC2 + [H] | 486 |